Proton affinities (calculated, isolated molecules, 298.15 K, machine-learned potential, ±0.6 kcal/mol):

CN(C)c1cccc(C(N)=O)n1

{"ion_formed": "CN(C)c1cccc(C(N)=O)[nH+]1", "atom": "N", "proton_affinity_kcal_per_mol": 232.6}
{"ion_formed": "CN(C)c1cccc(C(N)=[OH+])n1", "atom": "O", "proton_affinity_kcal_per_mol": 223.1}
{"ion_formed": "C[NH+](C)c1cccc(C(N)=O)n1", "atom": "N", "proton_affinity_kcal_per_mol": 217.8}

COC(CC(C)C)=NCc1ccco1

{"ion_formed": "COC(CC(C)C)=[NH+]Cc1ccco1", "atom": "N", "proton_affinity_kcal_per_mol": 233.1}

NC(=O)c1cccc(C=COc2ccccc2)c1

{"ion_formed": "NC(=[OH+])c1cccc(C=COc2ccccc2)c1", "atom": "O", "proton_affinity_kcal_per_mol": 218.8}
{"ion_formed": "NC(=O)c1cccc(C=C[OH+]c2ccccc2)c1", "atom": "O", "proton_affinity_kcal_per_mol": 192.7}

Oc1ccc2cc(Br)oc2c1

{"ion_formed": "[OH2+]c1ccc2cc(Br)oc2c1", "atom": "O", "proton_affinity_kcal_per_mol": 177.9}

COP(C)(=O)OC[N+](=O)[O-]

{"ion_formed": "COP(C)(=[OH+])OC[N+](=O)[O-]", "atom": "O", "proton_affinity_kcal_per_mol": 207.1}
{"ion_formed": "C[OH+]P(C)(=O)OC[N+](=O)[O-]", "atom": "O", "proton_affinity_kcal_per_mol": 186.6}
{"ion_formed": "COP(C)(=O)[OH+]C[N+](=O)[O-]", "atom": "O", "proton_affinity_kcal_per_mol": 175.4}

C=CC=CC(=O)c1ccc(F)cc1

{"ion_formed": "C=CC=CC(=[OH+])c1ccc(F)cc1", "atom": "O", "proton_affinity_kcal_per_mol": 211.0}

C=Cc1[nH]nnc1CO

{"ion_formed": "C=Cc1[nH]n[nH+]c1CO", "atom": "N", "proton_affinity_kcal_per_mol": 221.8}
{"ion_formed": "C=Cc1[nH][nH+]nc1CO", "atom": "N", "proton_affinity_kcal_per_mol": 207.9}

COC(=O)OCc1cccs1

{"ion_formed": "COC(=[OH+])OCc1cccs1", "atom": "O", "proton_affinity_kcal_per_mol": 202.2}
{"ion_formed": "C[OH+]C(=O)OCc1cccs1", "atom": "O", "proton_affinity_kcal_per_mol": 179.8}

CSCC(=O)Cc1ccc(N)cc1

{"ion_formed": "CSCC(=O)Cc1ccc([NH3+])cc1", "atom": "N", "proton_affinity_kcal_per_mol": 212.5}
{"ion_formed": "CSCC(=[OH+])Cc1ccc(N)cc1", "atom": "O", "proton_affinity_kcal_per_mol": 212.2}
{"ion_formed": "C[SH+]CC(=O)Cc1ccc(N)cc1", "atom": "S", "proton_affinity_kcal_per_mol": 208.3}

COC(=O)C1CCCC(C2CC2)N1

{"ion_formed": "COC(=O)C1CCCC(C2CC2)[NH2+]1", "atom": "N", "proton_affinity_kcal_per_mol": 232.8}

CC(=O)Nc1cccc(NC(=O)COC(C)=O)c1

{"ion_formed": "CC(=O)OCC(=O)Nc1cccc(NC(C)=[OH+])c1", "atom": "O", "proton_affinity_kcal_per_mol": 219.8}
{"ion_formed": "CC(=O)Nc1cccc(NC(=[OH+])COC(C)=O)c1", "atom": "O", "proton_affinity_kcal_per_mol": 218.4}

CC(=O)c1c[nH]c(S(C)(=O)=O)n1

{"ion_formed": "CC(=O)c1c[nH]c(S(C)(=O)=O)[nH+]1", "atom": "N", "proton_affinity_kcal_per_mol": 213.8}
{"ion_formed": "CC(=[OH+])c1c[nH]c(S(C)(=O)=O)n1", "atom": "O", "proton_affinity_kcal_per_mol": 207.5}
{"ion_formed": "CC(=O)c1c[nH]c(S(C)(=O)=[OH+])n1", "atom": "O", "proton_affinity_kcal_per_mol": 189.2}